## Computed electron affinities of radicals (gas phase, 298.15 K, ±2 kJ/mol)

radical	anion	electron affinity (kJ/mol)
O=C([N]CCc1ccccc1)NCC(F)(F)F	O=C([N-]CCc1ccccc1)NCC(F)(F)F	283
O=C([N]CC(F)(F)F)NCCc1ccccc1	O=C([N-]CC(F)(F)F)NCCc1ccccc1	297
O=C([N]CC1CC1)NCCl	O=C([N-]CC1CC1)NCCl	282
O=C([N]CF)NCS	O=C([N-]CF)NCS	302
O=C([N]CS)NCF	O=C([N-]CS)NCF	299
O=C(NCF)NC[S]	O=C(NCF)NC[S-]	279
O=C([N]CO)NCC(F)(F)F	O=C([N-]CO)NCC(F)(F)F	302
[O]CNC(=O)NCC(F)(F)F	O=C(NC[O-])NCC(F)(F)F	306
O=C([N]CC(F)(F)F)NCO	O=C([N-]CC(F)(F)F)NCO	316
O=C([N]CO)NCC1CC1	O=C([N-]CO)NCC1CC1	264
[O]CNC(=O)NCC1CC1	O=C(NC[O-])NCC1CC1	278
O=C([N]CC1CC1)NCO	O=C([N-]CC1CC1)NCO	268
O=C([N]CS)NCBr	O=C([N-]CS)NCBr	321
O=C(NC[S])NCBr	O=C(NC[S-])NCBr	288